Computed bond lengths and angles (gas phase, atoms numbered as in the SMILES, hydrogens last)

N#CCCC(=O)O/N=C\C1CC1

bond: length (Å)
- N1#C2: 1.156
- C2-C3: 1.462
- C3-C4: 1.526
- C4-C5: 1.506
- C5=O6: 1.198
- C5-O7: 1.361
- O7-N8: 1.422
- N8=C9: 1.277
- C9-C10: 1.462
- C10-C11: 1.515
- C11-C12: 1.489
- C12-C10: 1.515
- C3-H13: 1.088
- C3-H14: 1.088
- C4-H15: 1.088
- C4-H16: 1.089
- C9-H17: 1.085
- C10-H18: 1.077
- C11-H19: 1.080
- C11-H20: 1.078
- C12-H21: 1.080
- C12-H22: 1.078

angle: value (degrees)
- N1-C2-C3: 178.7
- C2-C3-C4: 110.7
- C3-C4-C5: 109.7
- C4-C5-O6: 124.4
- C4-C5-O7: 118.0
- O6-C5-O7: 117.6
- C5-O7-N8: 113.3
- O7-N8-C9: 109.9
- N8-C9-C10: 129.1
- C9-C10-C11: 117.0
- C9-C10-C12: 117.0
- C11-C10-C12: 58.9
- C10-C11-C12: 60.6
- C11-C12-C10: 60.6

CC(=O)CCO[SiH3]

bond: length (Å)
- C1-C2: 1.501
- C2=O3: 1.211
- C2-C4: 1.520
- C4-C5: 1.515
- C5-O6: 1.423
- O6-Si7: 1.640
- C1-H8: 1.085
- C1-H9: 1.091
- C1-H10: 1.090
- C4-H11: 1.089
- C4-H12: 1.090
- C5-H13: 1.093
- C5-H14: 1.093
- Si7-H15: 1.477
- Si7-H16: 1.469
- Si7-H17: 1.478

angle: value (degrees)
- C1-C2-O3: 122.7
- C1-C2-C4: 117.3
- O3-C2-C4: 120.0
- C2-C4-C5: 109.5
- C4-C5-O6: 108.1
- C5-O6-Si7: 121.1

O=[N+]([O-])[C@@H]1C[C@@H]1F

bond: length (Å)
- O1=N2: 1.222
- N2-O3: 1.219
- N2-C4: 1.467
- C4-C5: 1.504
- C5-C6: 1.481
- C6-F7: 1.353
- C6-C4: 1.504
- C4-H8: 1.076
- C5-H9: 1.080
- C5-H10: 1.078
- C6-H11: 1.079

angle: value (degrees)
- O1-N2-O3: 125.6
- O1-N2-C4: 115.5
- O3-N2-C4: 118.8
- N2-C4-C5: 118.1
- N2-C4-C6: 117.1
- C5-C4-C6: 59.0
- C4-C5-C6: 60.5
- C5-C6-F7: 118.2
- C5-C6-C4: 60.5
- F7-C6-C4: 118.0

C#CC1=C[C@@H](C(C)(C)C)C1

bond: length (Å)
- C1#C2: 1.209
- C2-C3: 1.416
- C3=C4: 1.346
- C4-C5: 1.516
- C5-C6: 1.532
- C6-C7: 1.527
- C6-C8: 1.528
- C6-C9: 1.527
- C5-C10: 1.566
- C10-C3: 1.517
- C1-H11: 1.061
- C4-H12: 1.081
- C5-H13: 1.094
- C7-H14: 1.091
- C7-H15: 1.091
- C7-H16: 1.091
- C8-H17: 1.091
- C8-H18: 1.091
- C8-H19: 1.091
- C9-H20: 1.090
- C9-H21: 1.091
- C9-H22: 1.090
- C10-H23: 1.089
- C10-H24: 1.089

angle: value (degrees)
- C1-C2-C3: 177.8
- C2-C3-C4: 134.4
- C2-C3-C10: 131.4
- C4-C3-C10: 94.2
- C3-C4-C5: 94.2
- C4-C5-C6: 118.7
- C4-C5-C10: 85.9
- C6-C5-C10: 118.7
- C5-C6-C7: 108.6
- C5-C6-C8: 108.2
- C5-C6-C9: 111.8
- C7-C6-C8: 109.5
- C7-C6-C9: 109.7
- C8-C6-C9: 109.0

CC(=O)O/C=C/[C@@H](C=O)Oc1ccccc1

bond: length (Å)
- C1-C2: 1.495
- C2=O3: 1.198
- C2-O4: 1.369
- O4-C5: 1.373
- C5=C6: 1.328
- C6-C7: 1.491
- C7-C8: 1.525
- C8=O9: 1.203
- C7-O10: 1.419
- O10-C11: 1.371
- C11:C12: 1.395
- C12:C13: 1.384
- C13:C14: 1.395
- C14:C15: 1.385
- C15:C16: 1.396
- C16:C11: 1.391
- C1-H17: 1.083
- C1-H18: 1.088
- C1-H19: 1.088
- C5-H20: 1.080
- C6-H21: 1.082
- C7-H22: 1.092
- C8-H23: 1.105
- C12-H24: 1.080
- C13-H25: 1.081
- C14-H26: 1.080
- C15-H27: 1.081
- C16-H28: 1.079

angle: value (degrees)
- C1-C2-O3: 126.6
- C1-C2-O4: 110.0
- O3-C2-O4: 123.4
- C2-O4-C5: 116.8
- O4-C5-C6: 119.7
- C5-C6-C7: 120.9
- C6-C7-C8: 108.8
- C6-C7-O10: 107.2
- C8-C7-O10: 109.8
- C7-C8-O9: 123.5
- C7-O10-C11: 117.3
- O10-C11-C12: 115.1
- O10-C11-C16: 124.5
- C12-C11-C16: 120.3

C[Si](C)(C)[C@@H](O)CC(=O)CF

bond: length (Å)
- C1-Si2: 1.862
- Si2-C3: 1.866
- Si2-C4: 1.870
- Si2-C5: 1.896
- C5-O6: 1.432
- C5-C7: 1.522
- C7-C8: 1.505
- C8=O9: 1.213
- C8-C10: 1.516
- C10-F11: 1.380
- C1-H12: 1.091
- C1-H13: 1.091
- C1-H14: 1.090
- C3-H15: 1.091
- C3-H16: 1.090
- C3-H17: 1.091
- C4-H18: 1.091
- C4-H19: 1.091
- C4-H20: 1.091
- C5-H21: 1.098
- O6-H22: 0.962
- C7-H23: 1.094
- C7-H24: 1.094
- C10-H25: 1.089
- C10-H26: 1.090

angle: value (degrees)
- C1-Si2-C3: 110.7
- C1-Si2-C4: 110.6
- C1-Si2-C5: 108.1
- C3-Si2-C4: 110.5
- C3-Si2-C5: 108.3
- C4-Si2-C5: 108.6
- Si2-C5-O6: 106.2
- Si2-C5-C7: 113.6
- O6-C5-C7: 110.8
- C5-C7-C8: 112.7
- C7-C8-O9: 123.6
- C7-C8-C10: 118.4
- O9-C8-C10: 118.0
- C8-C10-F11: 111.9